**Geometry, computed (isolated molecules, Å, at the energy minimum)**

CC(=O)[C@@H]1C[C@@H]2CCCCC[C@]2(B(O)O)[C@H]2NCO[C@]21C(F)(F)F, C15H23BF3NO4

47
C15H23BF3NO4
H 1.686 -0.612 1.787
H -1.325 -1.343 -3.524
H 0.529 2.046 -3.812
H -0.697 -2.263 4.182
H 0.913 -2.643 3.623
F 2.685 0.532 -2.667
C 1.039 0.097 2.313
C -0.511 -2.410 2.045
H -0.642 1.778 -1.267
C -0.871 -0.253 0.557
N -0.842 -1.707 -1.494
B -2.176 0.494 0.006
H -0.685 1.273 2.012
O 2.123 3.242 -1.384
F 2.827 -0.012 -0.585
H 0.347 2.771 0.716
H 1.347 3.638 -3.744
O -2.931 -0.015 -1.001
H -2.181 -1.943 0.786
C -0.461 -1.354 -2.862
H -2.086 -0.946 2.212
F 2.269 -1.485 -2.050
H 0.321 -2.603 1.365
C 0.422 -0.546 3.557
H 1.695 0.908 2.637
C 0.684 1.771 0.444
H 1.113 -0.452 4.396
H 1.760 1.769 0.597
H -3.425 1.941 0.260
O 0.007 -0.027 -2.776
C 0.004 0.727 1.367
H 0.760 -1.479 -0.123
O -2.590 1.639 0.626
C 0.663 2.961 -3.241
C 0.637 0.156 -1.518
H -0.461 0.036 3.832
H -0.675 -2.689 -1.320
H -2.483 -0.816 -1.329
C 0.041 -2.019 3.415
C 0.415 1.601 -1.050
C -1.479 -1.398 1.421
H -0.318 3.431 -3.151
C 2.122 -0.193 -1.703
C 1.181 2.654 -1.863
H 0.308 -2.016 -3.267
C -0.029 -0.876 -0.570
H -1.029 -3.366 2.145

Rotational constants (GHz): 0.348, 0.218, 0.210

COC(=O)c1cnc([C@@H](C)c2cccnc2C=O)c(/C=N\O)c1, C16H15N3O4

38
C16H15N3O4
H 5.775 -0.496 -2.498
C 1.722 0.478 -0.390
C -1.478 -0.345 1.165
C 1.955 -0.538 -1.312
H -1.907 -1.066 3.173
H 4.965 0.464 -3.746
O 4.013 0.425 -1.902
H 1.159 -2.333 -2.163
C 5.209 0.412 -2.689
C 3.181 -0.598 -2.147
O 0.206 -4.124 -0.397
H -1.098 1.213 3.401
O 3.408 -1.463 -2.955
H -2.950 4.750 1.864
C -0.301 -0.413 0.214
H -0.912 -2.149 2.193
C -1.224 -2.485 -0.849
C -1.613 1.736 2.611
C -2.643 3.717 1.760
C -2.960 1.344 -0.904
N 0.625 0.538 0.363
H -3.481 2.109 -1.499
O -2.760 0.229 -1.334
H -1.772 3.573 3.718
C -2.562 1.849 0.437
C -1.891 1.089 1.410
C -0.159 -1.476 -0.689
H 5.769 1.287 -2.379
N -1.101 -3.753 -0.738
C 0.997 -1.533 -1.455
C -1.987 3.059 2.792
C -1.102 -1.105 2.440
H -2.318 -0.859 0.701
H 0.135 -5.079 -0.337
H -2.224 -2.154 -1.098
H 2.446 1.269 -0.253
N -2.930 3.127 0.605
H -0.195 -0.699 2.886

Rotational constants (GHz): 0.371, 0.171, 0.139